Calculated reaction thermochemistry (gas phase, 298.15 K, machine-learned potential, ±0.6 kcal/mol)

| reaction | type | reaction enthalpy (kcal/mol) |
| --- | --- | --- |
| NCCC=NCS(=O)(=O)CCl + Cl -> CS(=O)(=O)CN=CCCN + ClCl | reverse of the chlorination of a saturated carbon | 22.0 |
| C=NCS(C)(=O)=O + CCS -> CS(=O)(=O)CN=CCS + C | reverse of the exchange of groups with methane | -8.7 |